## Conformers, calculated (isolated molecules, atoms numbered as in the SMILES, hydrogens last, ±0.4 kJ/mol)

### C=C[C@@H](CN)OC(=O)CCC(=O)O

| conformer | shape | relative energy (kJ/mol) |
| --- | --- | --- |
| 1 | C1-C2-C3-C4 121°; C2-C3-C4-N5 60°; C3-C4-N5-H20 78°; C2-C3-O6-C7 158°; C3-O6-C7-O8 -3°; hydrogen bond N5-H···O12 2.22 Å | 0.0 |
| 2 | C1-C2-C3-C4 109°; C2-C3-C4-N5 -67°; C3-C4-N5-H20 72°; C2-C3-O6-C7 157°; C3-O6-C7-O8 -1° | 2.2 |
| 3 | C1-C2-C3-C4 -128°; C2-C3-C4-N5 62°; C3-C4-N5-H20 72°; C2-C3-O6-C7 158°; C3-O6-C7-O8 -5° | 2.4 |
| 4 | C1-C2-C3-C4 108°; C2-C3-C4-N5 -66°; C3-C4-N5-H20 70°; C2-C3-O6-C7 156°; C3-O6-C7-O8 1° | 4.2 |
| 5 | C1-C2-C3-C4 -117°; C2-C3-C4-N5 65°; C3-C4-N5-H20 -62°; C2-C3-O6-C7 163°; C3-O6-C7-O8 -3° | 5.8 |

### CCN1CCO[C@@H](S(C)(=O)=O)C1

| conformer | shape | relative energy (kJ/mol) |
| --- | --- | --- |
| 1 | C1-C2-N3-C4 172°; O6-C7-S8-C9 -51°; C2 on N3 equatorial; S8 on C7 equatorial | 0.0 |
| 2 | C1-C2-N3-C4 69°; O6-C7-S8-C9 -53°; C2 on N3 equatorial; S8 on C7 equatorial | 0.3 |
| 3 | C1-C2-N3-C4 171°; O6-C7-S8-C9 48°; C2 on N3 equatorial; S8 on C7 equatorial | 2.2 |
| 4 | C1-C2-N3-C4 67°; O6-C7-S8-C9 49°; C2 on N3 equatorial; S8 on C7 equatorial | 2.5 |
| 5 | C1-C2-N3-C4 -64°; O6-C7-S8-C9 47°; C2 on N3 equatorial; S8 on C7 equatorial | 7.1 |

### CC(=O)NCC(O)(O)CC#N

| conformer | shape | relative energy (kJ/mol) |
| --- | --- | --- |
| 1 | C1-C2-N4-C5 -177°; C2-N4-C5-C6 -79°; N4-C5-C6-O7 51°; C5-C6-O7-H18 14°; C5-C6-O8-H19 -102°; hydrogen bond O7-H···O3 1.81 Å | 0.0 |
| 2 | C1-C2-N4-C5 -173°; C2-N4-C5-C6 -75°; N4-C5-C6-O7 77°; C5-C6-O7-H18 -23°; C5-C6-O8-H19 -106°; hydrogen bond O7-H···O3 1.78 Å | 0.6 |
| 3 | C1-C2-N4-C5 180°; C2-N4-C5-C6 -72°; N4-C5-C6-O7 -46°; C5-C6-O7-H18 169°; C5-C6-O8-H19 -29°; hydrogen bond O8-H···O3 1.80 Å | 4.1 |
| 4 | C1-C2-N4-C5 -172°; C2-N4-C5-C6 -84°; N4-C5-C6-O7 54°; C5-C6-O7-H18 22°; C5-C6-O8-H19 -168°; hydrogen bond O7-H···O3 1.91 Å | 7.6 |
| 5 | C1-C2-N4-C5 179°; C2-N4-C5-C6 98°; N4-C5-C6-O7 178°; C5-C6-O7-H18 173°; C5-C6-O8-H19 78° | 10.9 |

### CC(C)(C)[C@@H]1CN(C(=O)O)CCO1

| conformer | shape | relative energy (kJ/mol) |
| --- | --- | --- |
| 1 | C1-C2-C5-C6 -59°; C6-N7-C8-O9 6°; N7-C8-O10-H26 -179° | 0.0 |
| 2 | C1-C2-C5-C6 -177°; C6-N7-C8-O9 -173°; N7-C8-O10-H26 179° | 0.1 |
| 3 | C1-C2-C5-C6 176°; C6-N7-C8-O9 -1°; N7-C8-O10-H26 179° | 17.5 |
| 4 | C1-C2-C5-C6 -63°; C6-N7-C8-O9 -6°; N7-C8-O10-H26 179° | 19.1 |
| 5 | C1-C2-C5-C6 -180°; C6-N7-C8-O9 -177°; N7-C8-O10-H26 179° | 20.0 |

### CC#C/C=C(\C)[S@@](C)=O

| conformer | shape | relative energy (kJ/mol) |
| --- | --- | --- |
| 1 | C4-C5-S7-C8 -116° | 0.0 |
| 2 | C4-C5-S7-C8 115° | 3.9 |

### C=CCC1=CCC[C@@H]1C=C

| conformer | shape | relative energy (kJ/mol) |
| --- | --- | --- |
| 1 | C1-C2-C3-C4 -116°; C2-C3-C4-C5 -109°; C7-C8-C9-C10 124° | 0.0 |
| 2 | C1-C2-C3-C4 117°; C2-C3-C4-C5 -9°; C7-C8-C9-C10 124° | 1.3 |
| 3 | C1-C2-C3-C4 -119°; C2-C3-C4-C5 7°; C7-C8-C9-C10 131° | 2.0 |
| 4 | C1-C2-C3-C4 13°; C2-C3-C4-C5 -111°; C7-C8-C9-C10 131° | 2.3 |
| 5 | C1-C2-C3-C4 -116°; C2-C3-C4-C5 -113°; C7-C8-C9-C10 -101° | 2.8 |